# Isomers, computed (isolated molecules, 298.15 K)

## C8H16O2S (±2 kJ/mol)

isomer: ΔH relative to the lowest isomer listed (kJ/mol)
C[S@](=O)C[C@@H](CO)C1CCC1: 165.9
C[S@](=O)C/C(O)=C/C(C)(C)C: 105.2
CCCC[C@H](CS)C(=O)OC: 0.0

## C8H5ClN4O (±3 kJ/mol)

Clc1noc(/C=C/c2ccncn2)n1: 141.1
NC(=O)c1cc2c(Cl)nccc2nn1: 0.0

## C5H14N4O2 (±0.9 kJ/mol)

CN1CO[C@H](NN)C[C@H]1NO: 3.6
CN1CO[C@H](NN)C[C@@H]1NO: 0.0

## C12H16NOP (±1 kJ/mol)

C=C(CO/C=C/c1ccncc1)P(C)C: 6.6
C=C(CO/C=C\c1ccncc1)P(C)C: 0.0

## C13H11FN4O3 (±4 kJ/mol)

CO/N=C(\F)c1cnc(C)cc1OC(=O)c1cccnn1: 167.8
C=Cc1oc(NC(C)=O)cc1/C=C(\F)c1nncn1C=O: 37.9
CCc1cc(OCCF)c2nnc(C(=O)O)c(C#N)c2n1: 0.0

## C13H18S (±1 kJ/mol)

CS[C@H]1CCC[C@H](c2ccccc2)C1: 10.6
CS[C@H]1CCC[C@@H](c2ccccc2)C1: 0.0

## C9H18SSi (±0.9 kJ/mol)

C=C[C@H](C)S/C=C\[Si](C)(C)C: 4.8
C=C[C@H](C)S/C=C/[Si](C)(C)C: 0.0

## C7H10N2 (±1.7 kJ/mol)

N#CN1C[C@H]1C1CCC1: 239.9
c1cc(C2CCC2)n[nH]1: 125.5
C=Cc1nc(CC)c[nH]1: 34.4
NCc1ccc(N)cc1: 0.0